Proton affinities of CC(C)(C)c1c[nH]c2cc(S(C)(=O)=O)ccc12, computed (isolated molecules, 298.15 K, ±0.6 kcal/mol)

ion formed: atom, proton affinity (kcal/mol)
- CC(C)(C)c1c[nH]c2cc(S(C)(=O)=[OH+])ccc12: O, 206.0